## Electron affinities of radicals, computed (isolated molecules, 298.15 K, machine-learned potential, ±1.6 kJ/mol)

| radical | anion | electron affinity (kJ/mol) |
| --- | --- | --- |
| [NH]C(N)=O | [NH-]C(N)=O | 248 |